Proton affinities, computed (gas phase, 298.15 K, ±0.5 kcal/mol):

CC(C)CC(=O)SCS

| ion formed | atom | proton affinity (kcal/mol) |
| --- | --- | --- |
| CC(C)CC(=[OH+])SCS | O | 199.5 |
| CC(C)CC(=O)[SH+]CS | S | 189.3 |

CCCC(=O)SC

| ion formed | atom | proton affinity (kcal/mol) |
| --- | --- | --- |
| CCCC(=[OH+])SC | O | 202.1 |
| CCCC(=O)[SH+]C | S | 190.4 |

CCCSC(=O)CS

| ion formed | atom | proton affinity (kcal/mol) |
| --- | --- | --- |
| CCCSC(=[OH+])CS | O | 203.9 |
| CCC[SH+]C(=O)CS | S | 190.9 |

COCCSC(=O)CS

| ion formed | atom | proton affinity (kcal/mol) |
| --- | --- | --- |
| COCCSC(=[OH+])CS | O | 212.2 |
| COCC[SH+]C(=O)CS | S | 193.3 |

COCSC(C)=O

| ion formed | atom | proton affinity (kcal/mol) |
| --- | --- | --- |
| COCSC(C)=[OH+] | O | 203.9 |
| COC[SH+]C(C)=O | S | 187.7 |

CS(=O)CSC(=O)CN

| ion formed | atom | proton affinity (kcal/mol) |
| --- | --- | --- |
| CS(=O)CSC(=O)C[NH3+] | N | 225.9 |
| CS(=O)CSC(=[OH+])CN | O | 212.9 |

CSC(=O)CC#N

| ion formed | atom | proton affinity (kcal/mol) |
| --- | --- | --- |
| CSC(=O)CC#[NH+] | N | 189.3 |
| CSC(=[OH+])CC#N | O | 185.0 |
| C[SH+]C(=O)CC#N | S | 179.0 |

CSC(=O)CC(F)F

| ion formed | atom | proton affinity (kcal/mol) |
| --- | --- | --- |
| CSC(=[OH+])CC(F)F | O | 191.3 |
| C[SH+]C(=O)CC(F)F | S | 184.4 |

CSC(=O)CC1CC1

| ion formed | atom | proton affinity (kcal/mol) |
| --- | --- | --- |
| CSC(=[OH+])CC1CC1 | O | 206.0 |
| C[SH+]C(=O)CC1CC1 | S | 191.9 |

CSC(=O)CC1CO1

| ion formed | atom | proton affinity (kcal/mol) |
| --- | --- | --- |
| CSC(=[OH+])CC1CO1 | O | 208.9 |
| C[SH+]C(=O)CC1CO1 | S | 193.2 |

CSC(=O)CCCO

| ion formed | atom | proton affinity (kcal/mol) |
| --- | --- | --- |
| CSC(=[OH+])CCCO | O | 216.1 |
| C[SH+]C(=O)CCCO | S | 195.6 |